Computed bond lengths and angles (gas phase, atoms numbered as in the SMILES, hydrogens last):

O=C(O)[C@@H]1CC[C@@H](F)[C@@H](S(=O)(=O)N[C@@H]2NCCCS2)CS1:

bond,length (Å)
O1=C2,1.201
C2-O3,1.347
C2-C4,1.510
C4-C5,1.528
C5-C6,1.527
C6-C7,1.522
C7-F8,1.403
C7-C9,1.530
C9-S10,1.804
S10=O11,1.427
S10=O12,1.433
S10-N13,1.623
N13-C14,1.491
C14-N15,1.432
N15-C16,1.461
C16-C17,1.519
C17-C18,1.520
C18-S19,1.813
C9-C20,1.532
C20-S21,1.809
S21-C4,1.822
S19-C14,1.807
O3-H22,0.966
C4-H23,1.089
C5-H24,1.092
C5-H25,1.093
C6-H26,1.089
C6-H27,1.090
C7-H28,1.090
C9-H29,1.092
N13-H30,1.012
C14-H31,1.092
N15-H32,1.012
C16-H33,1.088
C16-H34,1.097
C17-H35,1.090
C17-H36,1.092
C18-H37,1.089
C18-H38,1.090
C20-H39,1.087
C20-H40,1.090

angle,value (degrees)
O1-C2-O3,123.3
O1-C2-C4,124.7
O3-C2-C4,112.0
C2-C4-C5,110.2
C2-C4-S21,108.3
C5-C4-S21,114.5
C4-C5-C6,114.6
C5-C6-C7,113.5
C6-C7-F8,108.6
C6-C7-C9,117.4
F8-C7-C9,107.8
C7-C9-S10,113.8
C7-C9-C20,113.4
S10-C9-C20,106.5

O=C(O)[C@@H]1CC[C@H](/N=N/[C@@H]2CC[C@H]2B(O)O)Cc2ccccc21:

bond,length (Å)
O1=C2,1.201
C2-O3,1.352
C2-C4,1.515
C4-C5,1.540
C5-C6,1.523
C6-C7,1.523
C7-N8,1.470
N8=N9,1.239
N9-C10,1.461
C10-C11,1.533
C11-C12,1.548
C12-C13,1.548
C13-B14,1.571
B14-O15,1.363
B14-O16,1.362
C7-C17,1.530
C17-C18,1.506
C18:C19,1.394
C19:C20,1.390
C20:C21,1.387
C21:C22,1.390
C22:C23,1.394
C23-C4,1.508
C13-C10,1.551
C23:C18,1.403
O3-H24,0.966
C4-H25,1.093
C5-H26,1.090
C5-H27,1.091
C6-H28,1.092
C6-H29,1.094
C7-H30,1.094
C10-H31,1.093
C11-H32,1.087
C11-H33,1.090
C12-H34,1.089
C12-H35,1.086
C13-H36,1.096
O15-H37,0.960
O16-H38,0.970
C17-H39,1.091
C17-H40,1.092
C19-H41,1.082
C20-H42,1.081
C21-H43,1.081
C22-H44,1.083

angle,value (degrees)
O1-C2-O3,122.3
O1-C2-C4,126.9
O3-C2-C4,110.8
C2-C4-C5,111.4
C2-C4-C23,112.9
C5-C4-C23,114.3
C4-C5-C6,115.9
C5-C6-C7,115.1
C6-C7-N8,106.3
C6-C7-C17,113.9
N8-C7-C17,107.0
C7-N8-N9,113.5
N8-N9-C10,112.6
N9-C10-C11,117.5

O=C(O)[C@@H]1CC[C@](O)(Cl)CNC1:

bond,length (Å)
O1=C2,1.204
C2-O3,1.351
C2-C4,1.507
C4-C5,1.526
C5-C6,1.530
C6-C7,1.519
C7-O8,1.394
C7-Cl9,1.826
C7-C10,1.529
C10-N11,1.446
N11-C12,1.449
C12-C4,1.553
O3-H13,0.966
C4-H14,1.092
C5-H15,1.089
C5-H16,1.089
C6-H17,1.089
C6-H18,1.090
O8-H19,0.962
C10-H20,1.089
C10-H21,1.092
N11-H22,1.010
C12-H23,1.092
C12-H24,1.089

angle,value (degrees)
O1-C2-O3,122.3
O1-C2-C4,126.2
O3-C2-C4,111.4
C2-C4-C5,111.3
C2-C4-C12,107.3
C5-C4-C12,115.2
C4-C5-C6,116.0
C5-C6-C7,113.1
C6-C7-O8,107.6
C6-C7-Cl9,107.9
C6-C7-C10,115.4
O8-C7-Cl9,108.8
O8-C7-C10,111.4
Cl9-C7-C10,105.5

O=C(O)[C@@H]1CC[C@@H](O)[C@@H](C(=O)c2nnsn2)C1:

bond,length (Å)
O1=C2,1.204
C2-O3,1.349
C2-C4,1.512
C4-C5,1.527
C5-C6,1.527
C6-C7,1.517
C7-O8,1.418
C7-C9,1.533
C9-C10,1.506
C10=O11,1.211
C10-C12,1.504
C12:N13,1.368
N13:N14,1.294
N14:S15,1.657
S15:N16,1.607
C9-C17,1.537
C17-C4,1.535
N16:C12,1.322
O3-H18,0.965
C4-H19,1.093
C5-H20,1.090
C5-H21,1.089
C6-H22,1.090
C6-H23,1.090
C7-H24,1.095
O8-H25,0.962
C9-H26,1.095
C17-H27,1.090
C17-H28,1.089

angle,value (degrees)
O1-C2-O3,122.3
O1-C2-C4,126.4
O3-C2-C4,111.3
C2-C4-C5,112.2
C2-C4-C17,110.3
C5-C4-C17,111.3
C4-C5-C6,112.7
C5-C6-C7,111.8
C6-C7-O8,107.6
C6-C7-C9,109.5
O8-C7-C9,111.5
C7-C9-C10,111.8
C7-C9-C17,110.6
C10-C9-C17,109.8

O=C(O)[C@@H]1CC[C@H](O)[C@@H](C(=O)c2nnsn2)C1:

bond,length (Å)
O1=C2,1.203
C2-O3,1.350
C2-C4,1.514
C4-C5,1.526
C5-C6,1.527
C6-C7,1.517
C7-O8,1.422
C7-C9,1.528
C9-C10,1.513
C10=O11,1.208
C10-C12,1.500
C12:N13,1.368
N13:N14,1.294
N14:S15,1.657
S15:N16,1.608
C9-C17,1.526
C17-C4,1.531
N16:C12,1.320
O3-H18,0.966
C4-H19,1.094
C5-H20,1.088
C5-H21,1.092
C6-H22,1.091
C6-H23,1.093
C7-H24,1.098
O8-H25,0.959
C9-H26,1.092
C17-H27,1.090
C17-H28,1.088

angle,value (degrees)
O1-C2-O3,122.2
O1-C2-C4,125.8
O3-C2-C4,112.0
C2-C4-C5,111.0
C2-C4-C17,112.3
C5-C4-C17,111.0
C4-C5-C6,111.5
C5-C6-C7,111.3
C6-C7-O8,112.4
C6-C7-C9,110.8
O8-C7-C9,106.3
C7-C9-C10,107.6
C7-C9-C17,110.0
C10-C9-C17,111.1

O=C(O)[C@@H]1CC[C@@H](O)CCS1:

bond,length (Å)
O1=C2,1.205
C2-O3,1.345
C2-C4,1.509
C4-C5,1.525
C5-C6,1.529
C6-C7,1.528
C7-O8,1.423
C7-C9,1.518
C9-C10,1.522
C10-S11,1.810
S11-C4,1.821
O3-H12,0.966
C4-H13,1.089
C5-H14,1.092
C5-H15,1.091
C6-H16,1.093
C6-H17,1.091
C7-H18,1.098
O8-H19,0.959
C9-H20,1.091
C9-H21,1.092
C10-H22,1.089
C10-H23,1.090

angle,value (degrees)
O1-C2-O3,122.9
O1-C2-C4,125.0
O3-C2-C4,112.0
C2-C4-C5,110.7
C2-C4-S11,106.7
C5-C4-S11,115.5
C4-C5-C6,115.8
C5-C6-C7,112.9
C6-C7-O8,110.8
C6-C7-C9,115.7
O8-C7-C9,104.6
C7-C9-C10,115.8
C9-C10-S11,113.5
C10-S11-C4,101.9